Bond lengths and angles, computed (gas phase, atoms numbered as in the SMILES, hydrogens last)

**O[C@H](COc1ncon1)[C@H]1C[C@H]2NCO[C@@H]2CCO1**

bond: length (Å)
- O1-C2: 1.414
- C2-C3: 1.517
- C3-O4: 1.437
- O4-C5: 1.323
- C5:N6: 1.373
- N6:C7: 1.293
- C7:O8: 1.325
- O8:N9: 1.407
- C2-C10: 1.524
- C10-C11: 1.523
- C11-C12: 1.514
- C12-N13: 1.464
- N13-C14: 1.442
- C14-O15: 1.434
- O15-C16: 1.428
- C16-C17: 1.518
- C17-C18: 1.528
- C18-O19: 1.426
- N9:C5: 1.308
- O19-C10: 1.426
- C16-C12: 1.534

angle: value (degrees)
- O1-C2-C3: 108.3
- O1-C2-C10: 110.8
- C3-C2-C10: 112.4
- C2-C3-O4: 107.0
- C3-O4-C5: 115.9
- O4-C5-N6: 123.9
- O4-C5-N9: 120.4
- N6-C5-N9: 115.7
- C5-N6-C7: 100.9
- N6-C7-O8: 114.8
- C7-O8-N9: 106.4
- O8-N9-C5: 102.2
- C2-C10-C11: 111.2
- C2-C10-O19: 105.1

**O[C@H](COc1ncon1)[C@H]1C[C@@H]2NCO[C@H]2CCO1**

bond: length (Å)
- O1-C2: 1.410
- C2-C3: 1.507
- C3-O4: 1.437
- O4-C5: 1.320
- C5:N6: 1.372
- N6:C7: 1.290
- C7:O8: 1.329
- O8:N9: 1.408
- C2-C10: 1.522
- C10-C11: 1.529
- C11-C12: 1.515
- C12-N13: 1.463
- N13-C14: 1.441
- C14-O15: 1.437
- O15-C16: 1.426
- C16-C17: 1.515
- C17-C18: 1.519
- C18-O19: 1.426
- N9:C5: 1.309
- O19-C10: 1.426
- C16-C12: 1.534

angle: value (degrees)
- O1-C2-C3: 108.0
- O1-C2-C10: 110.6
- C3-C2-C10: 113.1
- C2-C3-O4: 108.4
- C3-O4-C5: 114.6
- O4-C5-N6: 119.8
- O4-C5-N9: 124.5
- N6-C5-N9: 115.8
- C5-N6-C7: 100.8
- N6-C7-O8: 115.1
- C7-O8-N9: 105.9
- O8-N9-C5: 102.4
- C2-C10-C11: 112.0
- C2-C10-O19: 105.4